## Bond lengths and angles of CCOC[C@@H]1CN(CC)C[C@]1(C(C)=O)C(O)O (calculated, isolated molecules, atoms numbered as in the SMILES, hydrogens last)

bond     length (Å)
C1-C2    1.509
C2-O3    1.419
O3-C4    1.417
C4-C5    1.518
C5-C6    1.539
C6-N7    1.471
N7-C8    1.455
C8-C9    1.517
N7-C10   1.467
C10-C11  1.533
C11-C12  1.537
C12-C13  1.503
C12=O14  1.214
C11-C15  1.537
C15-O16  1.418
C15-O17  1.394
C11-C5   1.552

angle        value (degrees)
C1-C2-O3     108.2
C2-O3-C4     113.3
O3-C4-C5     111.9
C4-C5-C6     114.1
C4-C5-C11    115.3
C6-C5-C11    104.9
C5-C6-N7     105.6
C6-N7-C8     112.8
C6-N7-C10    105.7
C8-N7-C10    114.4
N7-C8-C9     112.4
N7-C10-C11   102.4
C10-C11-C12  111.0
C10-C11-C15  110.1